# Tautomers (computed, gas phase, 298.15 K, ±0.4 kcal/mol)

{"tautomer_a": "CC(O)=C(CO)CO", "tautomer_b": "CC(=O)C(CO)CO", "delta_h_a_to_b_kcal_per_mol": -12.6, "delta_g_a_to_b_kcal_per_mol": -11.9, "b_at_equilibrium": ">99"}
{"tautomer_a": "C=C(O)C(CO)CO", "tautomer_b": "CC(=O)C(CO)CO", "delta_h_a_to_b_kcal_per_mol": -12.6, "delta_g_a_to_b_kcal_per_mol": -13.2, "b_at_equilibrium": ">99"}
{"tautomer_a": "N#CC(=N)C(O)OCO", "tautomer_b": "N#CC(N)C(=O)OCO", "delta_h_a_to_b_kcal_per_mol": -19.1, "delta_g_a_to_b_kcal_per_mol": -18.9, "b_at_equilibrium": ">99"}
{"tautomer_a": "N#CC(N)=C(O)OCO", "tautomer_b": "N#CC(N)C(=O)OCO", "delta_h_a_to_b_kcal_per_mol": -16.1, "delta_g_a_to_b_kcal_per_mol": -16.8, "b_at_equilibrium": ">99"}
{"tautomer_a": "OCCc1nnn[nH]1", "tautomer_b": "OCCc1nn[nH]n1", "delta_h_a_to_b_kcal_per_mol": -0.2, "delta_g_a_to_b_kcal_per_mol": 0.1, "b_at_equilibrium": 44}
{"tautomer_a": "[O-][N+](O)=C1CC1(F)F", "tautomer_b": "O=[N+]([O-])C1CC1(F)F", "delta_h_a_to_b_kcal_per_mol": -27.8, "delta_g_a_to_b_kcal_per_mol": -27.0, "b_at_equilibrium": ">99"}
{"tautomer_a": "CN(C=O)C=CO", "tautomer_b": "CN(C=O)CC=O", "delta_h_a_to_b_kcal_per_mol": -2.8, "delta_g_a_to_b_kcal_per_mol": -3.8, "b_at_equilibrium": ">99"}